**Computed conformers (gas phase, atoms numbered as in the SMILES, hydrogens last, from a machine-learned potential, ±0.1 kcal/mol)**

CCNC(=O)[C@H](CN)CC(F)(F)F:

conformer	shape	ΔE (kcal/mol)
1	C1-C2-N3-C4 81°; C2-N3-C4-O5 1°; N3-C4-C6-C7 -41°; C4-C6-C7-N8 74°; C6-C7-N8-H23 69°; hydrogen bond N3-H···N8 2.01 Å	0.00
2	C1-C2-N3-C4 152°; C2-N3-C4-O5 -2°; N3-C4-C6-C7 -46°; C4-C6-C7-N8 74°; C6-C7-N8-H23 70°; hydrogen bond N3-H···N8 2.02 Å	0.53
3	C1-C2-N3-C4 -146°; C2-N3-C4-O5 0°; N3-C4-C6-C7 38°; C4-C6-C7-N8 -71°; C6-C7-N8-H23 -77°; hydrogen bond N3-H···N8 2.03 Å	0.85
4	C1-C2-N3-C4 78°; C2-N3-C4-O5 9°; N3-C4-C6-C7 -115°; C4-C6-C7-N8 176°; C6-C7-N8-H23 166°	1.17
5	C1-C2-N3-C4 -81°; C2-N3-C4-O5 -2°; N3-C4-C6-C7 -174°; C4-C6-C7-N8 -70°; C6-C7-N8-H23 -169°; hydrogen bond N8-H···O5 2.29 Å	1.49

CS/C=C/O:

conformer	shape	ΔE (kcal/mol)
1	C1-S2-C3-C4 -113°; C3-C4-O5-H11 1°	0.00
2	C1-S2-C3-C4 118°; C3-C4-O5-H11 178°	1.01